**Tautomers (computed, isolated molecules, 298.15 K, ±0.02 eV)**

tautomer A: tautomer B, ΔH (A to B) (eV), ΔG (A to B) (eV), B at equilibrium (%)
O=C1CC(CF)=NC(=O)N1: O=c1cc(CF)[nH]c(=O)[nH]1, -0.613, -0.577, >99
O=c1cc(CF)nc(O)[nH]1: O=c1cc(CF)[nH]c(=O)[nH]1, -0.375, -0.390, >99
O=C1N=C(O)CC(CF)=N1: O=c1cc(CF)[nH]c(=O)[nH]1, -1.268, -1.244, >99
O=c1nc(CF)cc(O)[nH]1: O=c1cc(CF)[nH]c(=O)[nH]1, -0.764, -0.761, >99
O=C1N=C(O)CC(CO)=N1: O=c1cc(CO)[nH]c(=O)[nH]1, -1.197, -1.189, >99
O=c1cc(CO)[nH]c(O)n1: O=c1cc(CO)[nH]c(=O)[nH]1, -0.746, -0.742, >99
O=c1cc(CO)nc(O)[nH]1: O=c1cc(CO)[nH]c(=O)[nH]1, -0.441, -0.447, >99
O=c1nc(CO)cc(O)[nH]1: O=c1cc(CO)[nH]c(=O)[nH]1, -0.740, -0.743, >99
O=c1nc(Cc2ccccc2)cc(O)[nH]1: O=c1cc(Cc2ccccc2)[nH]c(=O)[nH]1, -0.873, -0.868, >99
O=c1nc(O)cc(Cc2ccccc2)[nH]1: O=c1cc(Cc2ccccc2)[nH]c(=O)[nH]1, -0.484, -0.490, >99
O=C1CC(Cc2ccccc2)=NC(=O)N1: O=c1cc(Cc2ccccc2)[nH]c(=O)[nH]1, -0.618, -0.588, >99
O=c1cc(Cc2ccccc2)nc(O)[nH]1: O=c1cc(Cc2ccccc2)[nH]c(=O)[nH]1, -0.462, -0.464, >99
O=c1nc(O)cc(F)[nH]1: O=c1cc(F)[nH]c(=O)[nH]1, -0.454, -0.463, >99
Oc1cc(F)nc(O)n1: O=c1cc(F)[nH]c(=O)[nH]1, -0.230, -0.253, >99
O=C1CC(F)=NC(O)=N1: O=c1cc(F)[nH]c(=O)[nH]1, -0.987, -0.970, >99
O=c1cc(F)[nH]c(O)n1: O=c1cc(F)[nH]c(=O)[nH]1, -0.775, -0.771, >99